Geometry (computed, gas phase, Å, at the energy minimum):

CN(C1CCCCCC1)[C@H]1CC[C@H]2NCSC[C@H]2C1, C16H30N2S

Rotational constants (GHz): 0.678, 0.169, 0.158

49
C16H30N2S
C -0.2468 1.6563 3.0067
C 1.7874 -0.0713 -2.2243
H 1.0171 3.2866 2.4297
N -0.2597 0.8666 -1.2853
H -1.9590 2.0590 -1.0604
C 0.0440 0.8508 0.1495
H -2.3517 0.3652 -1.3692
H 1.1825 2.6572 0.0009
C -0.6056 0.2418 2.5188
H 0.9480 0.2473 0.2748
H -0.4800 2.9154 0.4726
H 3.5356 -0.7674 -3.2124
H 0.3103 -0.3569 2.6042
H 1.5782 -3.9526 -3.5287
C 0.3839 2.2614 0.6282
C -1.6408 1.1696 -1.6035
H -1.2575 -0.7825 0.7473
H 1.4060 -4.1871 -1.8063
H 0.3383 -1.9044 -0.6586
H -1.9673 0.8012 0.9549
H 1.7287 1.6922 2.1973
H -1.7187 1.3892 -2.6679
C -2.4059 2.0912 4.0276
C 0.0581 -2.7342 -2.6441
H 2.0661 -1.2500 -4.0232
H -0.0881 -2.2920 -3.6331
H 2.2530 -0.0298 -1.2352
H -0.1552 -0.1218 -3.0702
H -1.2319 -1.5877 -1.3700
C 0.2770 -0.2490 -2.0710
H -3.2114 2.8183 4.0998
H -1.9647 1.9614 5.0169
H -1.2346 -0.5297 4.4377
C -0.1651 -1.6423 -1.5946
S -3.1895 0.5147 3.5429
N -1.3862 2.5663 3.1293
H 3.5204 -3.0088 -2.6271
H -0.7135 -3.4994 -2.5457
H -1.7934 2.7462 2.2199
C -1.0351 0.2415 1.0530
H 0.1691 1.5675 4.0162
C -1.6410 -0.4167 3.4300
H -1.9052 -1.4082 3.0627
H 2.7047 -2.3068 -1.2562
C 0.8061 2.2708 2.0945
H 1.9399 0.9103 -2.6761
C 1.4219 -3.4226 -2.5865
C 2.5240 -1.1363 -3.0361
C 2.6075 -2.4905 -2.3297

CN(C1CCCCCC1)[C@H]1CC[C@H]2NCSC[C@@H]2C1, C16H30N2S

Rotational constants (GHz): 0.637, 0.161, 0.151

49
C16H30N2S
H -1.3305 -2.8933 -0.7787
H 3.6646 -0.2178 0.1153
H 4.0896 -1.6934 2.1397
H -2.1284 -0.2651 -1.2076
N -0.2693 -1.0963 -1.2930
H -2.9327 2.8642 2.3124
H -1.7296 -2.1504 -2.3346
H -0.1031 3.9592 -0.6540
N -3.3676 2.8586 1.3969
H -1.7679 -1.4031 1.0087
C 2.0486 -1.9978 1.5873
H -3.2412 1.8496 -0.3901
H -2.6282 0.7088 2.3160
C -2.6690 0.5428 1.2368
H 1.3968 -3.3182 -0.0034
H 3.4957 -2.9580 -1.1751
C -0.6960 1.2930 -0.8844
C 2.0968 -1.4063 -1.7298
H -3.9687 4.8436 1.5618
H 1.2297 -0.3213 -0.1141
H -0.9933 1.6066 -1.8878
H 1.7912 -0.9902 1.9313
H 3.8339 -3.0931 1.1213
H -0.6179 -0.1419 1.4147
C -1.1396 3.7043 -0.4329
H -1.6981 3.7523 -1.3718
H 4.1849 -1.6375 -2.0788
C -2.6609 1.9098 0.5393
H 5.0740 -1.2469 0.0226
C 3.4815 -1.8697 -1.2776
H -0.6155 2.2658 1.0533
C 1.0352 -1.2615 -0.6353
H 0.1111 -2.5096 0.8598
C -0.9156 -2.3473 -1.6375
H 1.8591 -2.6645 2.4315
H -3.9087 4.1972 -0.0839
C 3.9829 -1.2621 0.0348
C -3.4079 4.2030 0.8853
H -3.6227 0.0526 1.0383
H -0.2041 -3.0064 -2.1330
H 2.1751 -0.4368 -2.2262
C -1.2311 2.2976 0.1476
S -1.7726 4.9826 0.6748
H 0.3948 1.3166 -0.8716
C 1.1050 -2.3616 0.4400
C -1.5059 -0.3623 0.8162
H 1.7216 -2.0990 -2.4862
C 3.5388 -2.0494 1.2664
C -1.1847 -0.1475 -0.6646

CN(C1CCCCCC1)[C@H]1CC[C@@H]2NCSC[C@H]2C1, C16H30N2S

Rotational constants (GHz): 1.014, 0.129, 0.123

49
C16H30N2S
H 0.4866 2.1009 -1.6805
H -1.4818 0.6361 2.6204
H -3.0915 -1.2848 -4.7476
C 1.0792 1.6230 2.6252
H 1.2653 -0.3159 3.5041
H -0.4595 -1.5434 -0.9485
H 2.6909 3.0626 2.7534
C 1.1572 1.3109 5.5897
C -0.6945 -0.1248 2.6698
H -1.0997 -0.9645 3.2347
H 1.8786 2.0191 0.6856
C -2.5651 -0.8517 -2.7007
C -0.3268 -0.5660 1.2579
H -1.6640 -0.3041 -4.5599
S 1.9096 2.8554 4.9711
H 0.5790 -0.6941 -3.6552
C 2.2944 2.2217 3.3227
C 0.4763 -1.3844 -2.8140
H 3.0863 1.4719 3.4030
C -1.3307 -2.4259 -4.3387
C -0.2154 -0.7192 -1.6194
H 0.3100 2.4017 2.5566
H -0.6747 1.4573 4.7553
H -1.9629 0.3786 -1.0471
H -2.7574 -1.7751 -2.1454
C 0.2815 0.5717 0.4408
H 0.4774 -3.3577 -3.6805
C 1.1995 1.2633 -1.6750
H 2.1491 1.6325 -1.2962
N 0.7402 0.1290 -0.8823
H 0.3969 -1.3860 1.2996
H -1.2997 0.8694 -2.5921
C -2.1867 -1.1715 -4.1483
C 1.4580 1.1665 1.2186
N 0.0856 0.7870 4.7840
H 0.7984 1.5327 6.5921
H 1.9405 0.5553 5.6606
H -0.6872 -3.1381 -2.4055
H 1.4852 -1.6375 -2.4850
C -1.5218 -0.0039 -1.9715
H -1.9796 -3.3043 -4.3575
H 2.2429 0.4048 1.2740
H 1.3654 0.9530 -2.7024
C -0.2493 -2.6497 -3.2794
H -0.8623 -2.3740 -5.3239
H -3.5042 -0.2956 -2.6986
H -0.4836 1.3638 0.3396
H -1.2246 -0.9524 0.7769
C 0.4889 0.4563 3.4198

CN([C@H]1CCCCCS1)[C@H]1N[C@H]2C[C@H]2C[C@H]1C(=O)O, C14H24N2O2S

Rotational constants (GHz): 0.672, 0.214, 0.211

43
C14H24N2O2S
C 1.1063 1.5471 2.5340
N 2.4023 1.4647 -0.1259
H -1.3306 -0.0184 -2.6292
H -3.2741 -0.9031 -1.2425
N 0.6525 0.1239 -0.9858
H 4.2209 1.6786 0.9657
C -2.6855 -1.5321 -1.9174
C 2.5190 2.0518 2.3456
H -0.6868 -1.6578 -2.6718
H -0.1096 1.7277 -1.0729
S -0.2373 -2.1567 0.2617
C -1.2753 -0.9603 -2.0750
C -2.8357 -3.2344 0.0345
H -1.8443 -3.5042 -1.8521
C 1.6002 -0.5583 -1.8761
C 0.3553 1.2711 1.2268
O -0.4859 2.5518 -0.6776
H -3.8611 -3.0463 0.3649
H 1.1797 -0.6343 -2.8739
H -2.6332 -4.2881 0.2321
H 2.5127 0.0236 -1.9176
C 3.1755 1.9553 0.9907
H 2.0350 2.2363 -0.6691
H 3.6451 3.9187 1.9301
H 1.1584 0.6009 3.0764
H -0.4717 0.6061 1.4854
H -1.8093 -2.8202 1.8893
C 1.3167 0.5751 0.2534
H 3.1702 1.8541 3.1858
H 0.5221 2.2419 3.1353
H 1.8367 -1.5638 -1.5113
H -1.2420 -0.0526 -0.1647
C -2.7330 -2.9982 -1.4710
C -1.9165 -2.3771 0.9002
C -0.2909 2.5341 0.6508
O -0.6422 3.4563 1.3366
H 1.7604 -0.2761 0.7830
H -3.5887 -3.4884 -1.9374
H -3.1661 -1.4533 -2.8930
C -0.5612 -0.6564 -0.7657
H 2.0115 3.8392 1.1278
C 2.8348 3.3003 1.5751
H -2.3339 -1.3788 1.0450